Computed reaction enthalpies from bond strengths (isolated molecules, 298.15 K, bond dissociation enthalpies in kJ/mol, ±2 kJ/mol):

CC(C)(C)c1cnc(C(=O)O)nc1 + ammonia (N) -> hydroxylamine (NO) + CC(C)(C)c1cnc(C=O)nc1; broken O-C in CC(C)(C)c1cnc(C(=O)O)nc1 460.5, N-H in ammonia (N) 448.6; formed O-N in hydroxylamine (NO) 265.9, C-H in CC(C)(C)c1cnc(C=O)nc1 383.4; ΔH 909.1 - 649.3 = 259.8 kJ/mol

O=CC(=O)F + methane (C) -> CC(=O)C(=O)F + hydrogen ([H][H]); broken C-H in O=CC(=O)F 378.2, C-H in methane (C) 438.0; formed C-C in CC(=O)C(=O)F 365.5, H-H in hydrogen ([H][H]) 435.4; ΔH 816.2 - 800.9 = 15.3 kJ/mol